**Reaction energies (computed, gas phase, 298.15 K, from a machine-learned potential, ±0.7 kcal/mol)**

reaction: heat of reaction (kcal/mol) | ΔG (kcal/mol)
- Nc1cnc(C=O)cn1 + CN -> CN=Cc1cnc(N)cn1 + O: -5.5 | -4.3
- Nc1cnc(C=O)cn1 + O[N+](=O)[O-] -> Nc1cnc(C=O)c([N+](=O)[O-])n1 + O: -21.9 | -20.9
- Nc1cnc(CO)cn1 + ClCl -> Nc1cnc(C(O)Cl)cn1 + Cl: -33.9 | -33.1
- Nc1cnc(CO)cn1 + ClCl -> Nc1ncc(CO)nc1Cl + Cl: -31.4 | -30.8
- Nc1cnc(F)cn1 + ClCl -> Nc1cnc(F)c(Cl)n1 + Cl: -28.2 | -27.7
- Nc1cnc(F)cn1 + O[N+](=O)[O-] -> Nc1ncc(F)nc1[N+](=O)[O-] + O: -28.5 | -27.3
- Nc1cnc(S)cn1 + O[N+](=O)[O-] -> Nc1ncc(S)nc1[N+](=O)[O-] + O: -29.6 | -28.3
- Nc1cnc(S)cn1 + O[N+](=O)[O-] -> Nc1cnc(S)c([N+](=O)[O-])n1 + O: -26.2 | -24.2
- Nc1cnc([N+](=O)[O-])cn1 + ClCl -> Nc1ncc([N+](=O)[O-])nc1Cl + Cl: -30.7 | -30.3
- Nc1cnc([N+](=O)[O-])cn1 + ClCl -> Nc1cnc([N+](=O)[O-])c(Cl)n1 + Cl: -24.0 | -23.6
- O=C(O)c1cnc(-c2ccccc2)cn1 + O[N+](=O)[O-] -> O=C(O)c1cnc(-c2ccccc2[N+](=O)[O-])cn1 + O: -24.5 | -22.9
- O=C(O)c1cnc(-c2ccccc2)cn1 -> c1ccc(-c2cnccn2)cc1 + O=C=O: -4.5 | -15.6
- O=C(O)c1cnc(Br)cn1 + CO -> COC(=O)c1cnc(Br)cn1 + O: -3.6 | -2.8
- O=C(O)c1cnc(C(F)(F)F)cn1 + CN -> CNC(=O)c1cnc(C(F)(F)F)cn1 + O: -11.5 | -11.1
- O=C(O)c1cnc(C(F)(F)F)cn1 + O[N+](=O)[O-] -> O=C(O)c1ncc(C(F)(F)F)nc1[N+](=O)[O-] + O: -16.8 | -15.5